Computed effects of one substituent (isolated molecules, 298.15 K, ±0.5 kcal/mol)

**Bond dissociation enthalpy**

substituent,molecule,product,bond dissociation enthalpy (kcal/mol)
2-furyl,C#CCc1ccco1,[C]#C + [CH2]c1ccco1,106.8
propynyl,C#CCC#CC,[C]#C + [CH2]C#CC,110.7
4-cyanophenyl,C#CCc1ccc(C#N)cc1,[C]#C + [CH2]c1ccc(C#N)cc1,110.7
4-nitrophenyl,C#CCc1ccc([N+](=O)[O-])cc1,[C]#C + [CH2]c1ccc([N+](=O)[O-])cc1,110.7
ethynyl,C#CCC#C,[C]#C + C#C[CH2],110.7
4-aminophenyl,C#CCc1ccc(N)cc1,[C]#C + [CH2]c1ccc(N)cc1,110.7
4-chlorophenyl,C#CCc1ccc(Cl)cc1,[C]#C + [CH2]c1ccc(Cl)cc1,111.2
4-methylphenyl,C#CCc1ccc(C)cc1,[C]#C + [CH2]c1ccc(C)cc1,111.4
phenyl,C#CCc1ccccc1,[C]#C + [CH2]c1ccccc1,111.6
4-fluorophenyl,C#CCc1ccc(F)cc1,[C]#C + [CH2]c1ccc(F)cc1,111.6
methylthio,C#CCSC,[C]#C + [CH2]SC,116.2
acetamido,C#CCNC(C)=O,[C]#C + [CH2]NC(C)=O,116.3
formyl,C#CCC=O,[C]#C + [CH2]C=O,116.5
amino,C#CCN,[C]#C + [CH2]N,116.9
methoxycarbonyl,C#CCC(=O)OC,[C]#C + [CH2]C(=O)OC,118.6
hydroxy,C#CCO,[C]#C + [CH2]O,119.4
phenoxy,C#CCOc1ccccc1,[C]#C + [CH2]Oc1ccccc1,119.6
chloro,C#CCCl,[C]#C + [CH2]Cl,119.9
acetoxy,C#CCOC(C)=O,[C]#C + [CH2]OC(C)=O,121.0
dimethylphosphino,C#CCP(C)C,[C]#C + [CH2]P(C)C,121.6
carbamoyl,C#CCC(N)=O,[C]#C + [CH2]C(N)=O,122.1
fluoro,C#CCF,[C]#C + [CH2]F,122.9
dihydroxyboryl,C#CCB(O)O,[C]#C + [CH2]B(O)O,123.9
methylsulfinyl,C#CCS(C)=O,[C]#C + [CH2]S(C)=O,124.2
chloromethyl,C#CCCCl,[C]#C + [CH2]CCl,124.3
cyclobutyl,C#CCC1CCC1,[C]#C + [CH2]C1CCC1,124.6
carboxymethyl,C#CCCC(=O)O,[C]#C + [CH2]CC(=O)O,124.9
2-oxopropyl,C#CCCC(C)=O,[C]#C + [CH2]CC(C)=O,125.2
allyl,C#CCCC=C,[C]#C + [CH2]CC=C,125.2
ethyl,C#CCCC,[C]#C + [CH2]CC,125.2
trimethylsilyl,C#CC[Si](C)(C)C,[C]#C + [CH2][Si](C)(C)C,125.4
trifluoromethyl,C#CCC(F)(F)F,[C]#C + [CH2]C(F)(F)F,125.4
benzyl,C#CCCc1ccccc1,[C]#C + [CH2]Cc1ccccc1,125.6
methoxymethyl,C#CCCOC,[C]#C + [CH2]COC,125.8
isopropyl,C#CCC(C)C,[C]#C + [CH2]C(C)C,125.8
2-hydroxyethyl,C#CCCCO,[C]#C + [CH2]CCO,125.8
difluoromethyl,C#CCC(F)F,[C]#C + [CH2]C(F)F,125.9
H,C#CC,[C]#C + [CH3],126.2
hydroxymethyl,C#CCCO,[C]#C + [CH2]CO,126.3
tert-butyl,C#CCC(C)(C)C,[C]#C + [CH2]C(C)(C)C,126.6

substituent,molecule,product,bond dissociation enthalpy (kcal/mol)
aminomethyl,CC(=O)OCNCCN,CC(=O)OC[N]CCN + [H],97.1
carbamoyl,CC(=O)OCNCC(N)=O,CC(=O)OC[N]CC(N)=O + [H],97.5
tert-butyl,CC(=O)OCNCC(C)(C)C,CC(=O)OC[N]CC(C)(C)C + [H],98.0
hydroxymethyl,CC(=O)OCNCCO,CC(=O)OC[N]CCO + [H],98.1
ethyl,CCCNCOC(C)=O,CCC[N]COC(C)=O + [H],98.5
acetyl,CC(=O)CNCOC(C)=O,CC(=O)C[N]COC(C)=O + [H],98.6
H,CNCOC(C)=O,C[N]COC(C)=O + [H],98.8
vinyl,C=CCNCOC(C)=O,C=CC[N]COC(C)=O + [H],98.9
isopropyl,CC(=O)OCNCC(C)C,CC(=O)OC[N]CC(C)C + [H],99.1
amino,CC(=O)OCNCN,CC(=O)OC[N]CN + [H],99.5
methoxycarbonyl,COC(=O)CNCOC(C)=O,COC(=O)C[N]COC(C)=O + [H],99.5
benzyl,CC(=O)OCNCCc1ccccc1,CC(=O)OC[N]CCc1ccccc1 + [H],99.6
methyl,CCNCOC(C)=O,CC[N]COC(C)=O + [H],99.6
dimethylamino,CC(=O)OCNCN(C)C,CC(=O)OC[N]CN(C)C + [H],99.7
mercapto,CC(=O)OCNCS,CC(=O)OC[N]CS + [H],99.7
ethynyl,C#CCNCOC(C)=O,C#CC[N]COC(C)=O + [H],99.8
cyclopropyl,CC(=O)OCNCC1CC1,CC(=O)OC[N]CC1CC1 + [H],99.8
methylthio,CSCNCOC(C)=O,CSC[N]COC(C)=O + [H],99.8
carboxy,CC(=O)OCNCC(=O)O,CC(=O)OC[N]CC(=O)O + [H],100.0
phenyl,CC(=O)OCNCc1ccccc1,CC(=O)OC[N]Cc1ccccc1 + [H],100.3
acetamido,CC(=O)NCNCOC(C)=O,CC(=O)NC[N]COC(C)=O + [H],100.4
trifluoromethyl,CC(=O)OCNCC(F)(F)F,CC(=O)OC[N]CC(F)(F)F + [H],100.4
formyl,CC(=O)OCNCC=O,CC(=O)OC[N]CC=O + [H],100.6
methoxy,COCNCOC(C)=O,COC[N]COC(C)=O + [H],100.8
methylsulfonyl,CC(=O)OCNCS(C)(=O)=O,CC(=O)OC[N]CS(C)(=O)=O + [H],100.9
hydroxy,CC(=O)OCNCO,CC(=O)OC[N]CO + [H],101.2
cyano,CC(=O)OCNCC#N,CC(=O)OC[N]CC#N + [H],101.3
chloro,CC(=O)OCNCCl,CC(=O)OC[N]CCl + [H],102.7
bromo,CC(=O)OCNCBr,CC(=O)OC[N]CBr + [H],103.4
acetoxy,CC(=O)OCNCOC(C)=O,CC(=O)OC[N]COC(C)=O + [H],103.9
fluoro,CC(=O)OCNCF,CC(=O)OC[N]CF + [H],104.3
nitro,CC(=O)OCNC[N+](=O)[O-],CC(=O)OC[N]C[N+](=O)[O-] + [H],104.4

**Proton affinity**

substituent,molecule,product,proton affinity (kcal/mol)
cyano,N#Cc1ccnc(O)n1,N#Cc1ccnc(O)[nH+]1,201.8
hydroxy,Oc1ccnc(O)n1,Oc1ccnc(O)[nH+]1,210.5
carbamoyl,NC(=O)c1ccnc(O)n1,NC(=O)c1ccnc(O)[nH+]1,212.6
4-pyridyl,Oc1nccc(-c2ccncc2)n1,Oc1nccc(-c2ccncc2)[nH+]1,215.5
vinyl,C=Cc1ccnc(O)n1,C=Cc1ccnc(O)[nH+]1,218.1
amino,Nc1ccnc(O)n1,Nc1ccnc(O)[nH+]1,219.2
phenyl,Oc1nccc(-c2ccccc2)n1,Oc1nccc(-c2ccccc2)[nH+]1,221.9